Electron affinities of radicals (calculated, isolated molecules, 298.15 K, machine-learned potential, ±2 kJ/mol):

radical	anion	electron affinity (kJ/mol)
C=CC1CCN([NH])CC1	C=CC1CCN([NH-])CC1	21
C=CC1CC[N]CC1	C=CC1CC[N-]CC1	85
[CH2]C(=O)NN1CCC(C=C)CC1	C=CC1CCN(NC([CH2-])=O)CC1	165
C=CN1CC[C](C(C)=O)CC1	C=CN1CC[C-](C(C)=O)CC1	167
C=CC1CCN([N]C(C)=O)CC1	C=CC1CCN([N-]C(C)=O)CC1	173
[CH2]C(=O)ON1CCC(C=C)CC1	C=CC1CCN(OC([CH2-])=O)CC1	176
[CH2]C(=O)C1CCN(C=C)CC1	C=CN1CCC(C([CH2-])=O)CC1	200
[CH2]S(=O)(=O)N1CCC(C=C)CC1	C=CC1CCN(S([CH2-])(=O)=O)CC1	215